Relaxed molecules, calculated positions (bohr). Atoms in the order of the SMILES, hydrogens last

C1: at (-2.517, 5.711, -3.679)
S2: at (-2.175, 2.405, -3.007)
O3: at (-4.768, 1.330, -3.173)
C4: at (-1.520, 2.709, 0.352)
C5: at (1.083, 3.790, 0.912)
C6: at (1.303, 4.321, 3.742)
C7: at (0.201, 2.238, 5.319)
C8: at (-1.211, 0.369, 4.388)
C9: at (-1.891, 0.119, 1.637)
C10: at (-0.450, -2.023, 0.374)
C11: at (2.044, -2.584, 1.027)
C12: at (3.352, -4.520, -0.170)
C13: at (2.118, -5.902, -2.017)
N14: at (3.481, -7.959, -3.283)
O15: at (5.681, -8.321, -2.676)
O16: at (2.336, -9.188, -4.870)
C17: at (-0.366, -5.421, -2.694)
C18: at (-1.640, -3.474, -1.485)
H19: at (-3.975, 6.488, -2.452)
H20: at (-0.726, 6.692, -3.439)
H21: at (-3.113, 5.826, -5.642)
H22: at (-2.993, 3.971, 1.071)
H23: at (1.422, 5.524, -0.142)
H24: at (2.521, 2.433, 0.323)
H25: at (0.334, 6.091, 4.196)
H26: at (3.280, 4.612, 4.255)
H27: at (0.574, 2.295, 7.331)
H28: at (-1.912, -1.092, 5.638)
H29: at (-3.894, -0.339, 1.487)
H30: at (2.965, -1.529, 2.513)
H31: at (5.279, -4.974, 0.315)
H32: at (-1.261, -6.554, -4.133)
H33: at (-3.565, -3.040, -2.015)

SMILES: C[S@](=O)[C@@H]1CCC=C[C@@H]1c1ccc([N+](=O)[O-])cc1

C1: at (-2.846, 1.219, -3.855)
S2: at (0.513, 1.230, -3.389)
O3: at (1.430, -1.374, -3.932)
C4: at (0.464, 1.732, -0.007)
C5: at (3.155, 1.889, 1.042)
O6: at (2.886, 1.454, 3.696)
C7: at (0.701, 0.218, 4.194)
O8: at (0.131, -0.462, 6.267)
C9: at (-0.821, -0.153, 1.776)
C10: at (-0.728, -2.969, 1.088)
O11: at (1.741, -3.817, 0.603)
H12: at (-3.706, -0.292, -2.763)
H13: at (-3.150, 0.909, -5.863)
H14: at (-3.600, 3.055, -3.309)
H15: at (-0.435, 3.582, 0.186)
H16: at (4.010, 3.737, 0.790)
H17: at (4.367, 0.427, 0.247)
H18: at (-2.775, 0.362, 2.167)
H19: at (-1.970, -3.352, -0.514)
H20: at (-1.441, -4.009, 2.716)
H21: at (2.075, -3.388, -1.144)

SMILES: C[S@](=O)[C@@H]1COC(=O)[C@@H]1CO

C1: at (1.817, 1.432, -1.260)
C2: at (0.745, -0.545, 0.486)
C3: at (-1.984, -0.177, 1.598)
C4: at (-1.401, -2.097, -0.318)
O5: at (-2.184, -3.718, -1.688)
H6: at (0.349, 2.171, -2.501)
H7: at (3.297, 0.634, -2.446)
H8: at (2.609, 3.002, -0.192)
H9: at (2.065, -1.423, 1.781)
H10: at (-2.301, -0.770, 3.529)
H11: at (-3.012, 1.491, 1.012)

SMILES: C[C@H]1CC1=O

C1: at (3.802, -4.044, -3.384)
C2: at (2.040, -3.995, -1.942)
C3: at (-0.049, -3.829, -0.151)
C4: at (0.285, -1.605, 1.673)
N5: at (0.363, 0.816, 0.406)
C6: at (2.574, 2.048, -0.017)
O7: at (2.726, 4.080, -1.078)
C8: at (-1.937, 1.936, -0.553)
C9: at (-2.949, 3.899, 1.250)
F10: at (-5.107, 4.892, 0.288)
F11: at (-3.557, 2.782, 3.489)
H12: at (5.340, -4.109, -4.672)
H13: at (-0.177, -5.571, 0.942)
H14: at (-1.825, -3.639, -1.182)
H15: at (2.049, -1.834, 2.706)
H16: at (-1.249, -1.594, 3.046)
H17: at (4.222, 1.022, 0.713)
H18: at (-1.557, 2.844, -2.359)
H19: at (-3.373, 0.484, -0.802)
H20: at (-1.620, 5.421, 1.628)

SMILES: C#CCCN(C=O)CC(F)F